Deprotonation enthalpies, calculated (isolated molecules, 298.15 K, ±2 kJ/mol)

**O=C(Nc1ccccc1)c1ccncn1**

{"ion_formed": "O=C([N-]c1ccccc1)c1ccncn1", "atom": "N", "deprotonation_enthalpy_kj_per_mol": 1448.0}

**CC(=O)c1ccc(O)[nH]1**

{"ion_formed": "CC(=O)c1ccc([O-])[nH]1", "atom": "O", "deprotonation_enthalpy_kj_per_mol": 1383.4}
{"ion_formed": "CC(=O)c1ccc(O)[n-]1", "atom": "N", "deprotonation_enthalpy_kj_per_mol": 1424.2}
{"ion_formed": "[CH2-]C(=O)c1ccc(O)[nH]1", "atom": "C", "deprotonation_enthalpy_kj_per_mol": 1528.4}